Vibrations, calculated (isolated molecules, harmonic)

**C=Cc1ccc(CN)cc1, C9H11N**

Harmonic vibrations (cm^-1): 28, 40, 99, 197, 216, 252, 349, 367, 409, 427, 511, 553, 649, 657, 719, 772, 827, 847, 859, 885, 923, 925, 968, 984, 1018, 1036, 1048, 1097, 1122, 1156, 1200, 1230, 1242, 1319, 1336, 1350, 1371, 1393, 1442, 1467, 1498, 1551, 1614, 1659, 1666, 1682, 3053, 3100, 3150, 3159, 3162, 3166, 3181, 3193, 3247, 3489, 3572
Zero-point energy: 469.1 kJ/mol
Entropy at 298.15 K (vibrations below 60 cm^-1 counted as 60): 404.9 J/(mol K)
Rotational constants (GHz): 4.073, 0.685, 0.618

**C=Cc1ccc(NC(C)=O)cc1, C10H11NO**

Harmonic vibrations (cm^-1): 27, 43, 51, 70, 138, 168, 226, 311, 329, 356, 412, 464, 495, 525, 532, 615, 633, 650, 657, 756, 774, 827, 860, 869, 916, 958, 971, 990, 1018, 1018, 1034, 1050, 1057, 1139, 1201, 1235, 1257, 1270, 1322, 1344, 1349, 1405, 1434, 1463, 1478, 1498, 1549, 1562, 1634, 1661, 1681, 1763, 3054, 3129, 3151, 3159, 3164, 3166, 3179, 3198, 3246, 3258, 3638
Zero-point energy: 492.8 kJ/mol
Entropy at 298.15 K (vibrations below 60 cm^-1 counted as 60): 450.6 J/(mol K)
Rotational constants (GHz): 3.506, 0.417, 0.373

**C=Cc1ccc(OP(=O)(OC)OC)cc1, C10H13O4P**

Harmonic vibrations (cm^-1): 11, 20, 31, 52, 74, 97, 104, 112, 148, 206, 211, 218, 293, 307, 313, 402, 414, 418, 472, 491, 508, 547, 556, 645, 649, 710, 758, 794, 834, 838, 862, 889, 922, 962, 978, 986, 1017, 1035, 1049, 1099, 1115, 1126, 1190, 1192, 1193, 1218, 1220, 1228, 1257, 1309, 1313, 1325, 1348, 1439, 1467, 1483, 1487, 1509, 1510, 1518, 1518, 1548, 1625, 1655, 1683, 3057, 3058, 3142, 3144, 3151, 3160, 3172, 3173, 3180, 3195, 3213, 3221, 3247
Zero-point energy: 577.9 kJ/mol
Entropy at 298.15 K (vibrations below 60 cm^-1 counted as 60): 540.7 J/(mol K)
Rotational constants (GHz): 1.308, 0.257, 0.252